Reaction enthalpies from bond strengths (computed, isolated molecules, 298.15 K, bond dissociation enthalpies in kcal/mol, ±0.5 kcal/mol)

CC(CCBr)Cc1ccccc1 + O -> OCBr + CC(C)Cc1ccccc1: ΔH 11.9 kcal/mol
  broken: C-C in CC(CCBr)Cc1ccccc1 90.1, O-H in O 118.6
  formed: C-O in OCBr 95.0, C-H in CC(C)Cc1ccccc1 101.8

C=CCNC(=O)C(C)N + BrBr -> C=CCNC(=O)C(N)Br + CBr: ΔH -6.5 kcal/mol
  broken: C-C in C=CCNC(=O)C(C)N 78.5, Br-Br in BrBr 46.0
  formed: C-Br in C=CCNC(=O)C(N)Br 60.8, C-Br in CBr 70.2

N#Cc1csc(Cl)n1 + C -> CCl + N#Cc1cscn1: ΔH 1.6 kcal/mol
  broken: Cl-C in N#Cc1csc(Cl)n1 93.2, C-H in C 104.7
  formed: Cl-C in CCl 83.6, C-H in N#Cc1cscn1 112.7